Reaction thermochemistry, computed (isolated molecules, 298.15 K, from a machine-learned potential, ±0.6 kcal/mol)

reaction	type	reaction enthalpy (kcal/mol)
COC12CCCC1CC2 + ClCl ⇌ COC12CCCC1CC2Cl + Cl	chlorination of a saturated carbon	-32.6
CC(=N)OCC#N + ClCl ⇌ CC(=N)OC(Cl)C#N + Cl	chlorination of a saturated carbon	-23.6
ClC1CCO1 + O ⇌ OC1CCO1 + Cl	exchange of chlorine for hydroxyl	-0.3
Nc1ncc(F)[nH]1 + O[N+](=O)[O-] ⇌ Nc1nc([N+](=O)[O-])c(F)[nH]1 + O	nitration of the aromatic ring with nitric acid	-25.9
O=C(O)COC(=O)O + C ⇌ CCOC(=O)O + O=CO	exchange of groups with methane	5.0
NC(=O)CNCBr + O ⇌ N + O=C(O)CNCBr	hydrolysis of the C(=O)-N bond	1.2
O=[N+]([O-])CNCCO + ClCl ⇌ O=[N+]([O-])C(Cl)NCCO + Cl	chlorination of a saturated carbon	-25.5
NCSCC(=O)O + C ⇌ CC(=O)O + CSCN	exchange of groups with methane	1.8
SC=CC=NCl + C=CC=C ⇌ SC1CC=CCC1C=NCl	Diels-Alder reaction with 1,3-butadiene	-35.2
OC1COO1 ⇌ c1coo1 + O	loss of water	19.8
CCCC(=O)NCOC + ClCl ⇌ CCCC(=O)NC(Cl)OC + Cl	chlorination of a saturated carbon	-32.0
CCn1ccc(N)n1 + ClCl ⇌ CCn1cc(Cl)c(N)n1 + Cl	chlorination of the aromatic ring	-26.9